Relaxed molecules: calculated positions (Å); atoms in the order of the SMILES, hydrogens last

## FC(F)[C@H]1CC[C@@H]([C@@H]2CO2)CC1

26
FC(F)[C@H]1CC[C@@H]([C@@H]2CO2)CC1
F -1.366 -0.308 3.619
C -0.171 -0.076 3.008
F 0.778 -0.687 3.768
C -0.173 -0.635 1.610
C -1.281 0.009 0.780
C -1.278 -0.526 -0.650
C 0.079 -0.366 -1.339
C 0.363 1.074 -1.670
C 0.057 1.622 -2.989
O 1.403 1.293 -2.628
C 1.191 -0.969 -0.478
C 1.188 -0.430 0.949
H 0.016 0.999 3.043
H -0.371 -1.708 1.703
H -2.250 -0.175 1.245
H -1.137 1.094 0.775
H -2.055 -0.031 -1.235
H -1.529 -1.589 -0.625
H 0.056 -0.899 -2.293
H 0.398 1.775 -0.842
H -0.138 2.680 -3.106
H -0.384 0.971 -3.734
H 1.057 -2.053 -0.445
H 2.157 -0.781 -0.951
H 1.427 0.639 0.945
H 1.965 -0.922 1.534

Bonds of each atom but hydrogen, with their lengths:
F1: C2 1.362
C2: F1 1.362, F3 1.361, C4 1.506, H13 1.092
F3: C2 1.361
C4: C2 1.506, C5 1.527, C12 1.527, H14 1.095
C5: C4 1.527, C6 1.527, H15 1.090, H16 1.095
C6: C5 1.527, C7 1.530, H17 1.091, H18 1.093
C7: C6 1.530, C8 1.505, C11 1.530, H19 1.093
C8: C7 1.505, C9 1.461, O10 1.431, H20 1.085
C9: C8 1.461, O10 1.432, H21 1.082, H22 1.083
O10: C8 1.431, C9 1.432
C11: C7 1.530, C12 1.525, H23 1.093, H24 1.092
C12: C4 1.527, C11 1.525, H25 1.095, H26 1.090

Angles: F1–C2–F3 107°, F1–C2–C4 111°, F3–C2–C4 111°, C2–C4–C5 110°, C2–C4–C12 111°, C5–C4–C12 111°, C4–C5–C6 111°, C5–C6–C7 113°, C6–C7–C8 111°, C6–C7–C11 110°, C8–C7–C11 111°, C7–C8–C9 121°, C7–C8–O10 116°, C9–C8–O10 59°, C8–C9–O10 59°, C8–O10–C9 61°, C7–C11–C12 113°, C4–C12–C11 111°

C7 [C@@H]: H19, C8, C11 clockwise seen from C6

## COC[C@H]1C=C[C@H](c2ccc([N+](=O)[O-])cc2)C=C1

33
COC[C@H]1C=C[C@H](c2ccc([N+](=O)[O-])cc2)C=C1
C -0.881 -3.415 -4.479
O -0.797 -3.052 -3.120
C -1.227 -1.728 -2.910
C -1.029 -1.380 -1.438
C 0.424 -1.416 -1.076
C 1.092 -0.375 -0.580
C 0.469 0.962 -0.286
C 0.661 1.334 1.173
C 1.345 2.493 1.534
C 1.518 2.833 2.871
C 0.991 1.993 3.836
N 1.170 2.341 5.250
O 1.781 3.367 5.510
O 0.695 1.583 6.085
C 0.302 0.832 3.513
C 0.143 0.510 2.174
C -0.991 0.991 -0.645
C -1.655 -0.052 -1.141
H -0.233 -2.784 -5.095
H -1.907 -3.330 -4.847
H -0.556 -4.448 -4.560
H -2.286 -1.627 -3.181
H -0.650 -1.033 -3.534
H -1.553 -2.160 -0.874
H 0.942 -2.348 -1.261
H 2.147 -0.472 -0.352
H 0.987 1.727 -0.875
H 1.750 3.137 0.764
H 2.048 3.724 3.168
H -0.091 0.209 4.300
H -0.387 -0.391 1.896
H -1.513 1.922 -0.459
H -2.712 0.051 -1.361

Bonds of each atom but hydrogen, with their lengths:
C1: O2 1.409, H19 1.094, H20 1.093, H21 1.086
O2: C1 1.409, C3 1.408
C3: O2 1.408, C4 1.525, H22 1.098, H23 1.098
C4: C3 1.525, C5 1.498, C18 1.498, H24 1.096
C5: C4 1.498, C6 1.333, H25 1.082
C6: C5 1.333, C7 1.504, H26 1.084
C7: C6 1.504, C8 1.518, C17 1.504, H27 1.096
C8: C7 1.518, C9 1.393, C16 1.396
C9: C8 1.393, C10 1.390, H28 1.082
C10: C9 1.390, C11 1.384, H29 1.078
C11: C10 1.384, N12 1.467, C15 1.388
N12: C11 1.467, O13 1.222, O14 1.224
O13: N12 1.222
O14: N12 1.224
C15: C11 1.388, C16 1.386, H30 1.078
C16: C8 1.396, C15 1.386, H31 1.082
C17: C7 1.504, C18 1.332, H32 1.083
C18: C4 1.498, C17 1.332, H33 1.085

Angles: C1–O2–C3 112°, O2–C3–C4 109°, C3–C4–C5 111°, C3–C4–C18 110°, C5–C4–C18 112°, C4–C5–C6 124°, C5–C6–C7 124°, C6–C7–C8 111°, C6–C7–C17 112°, C8–C7–C17 110°, C7–C8–C9 121°, C7–C8–C16 120°, C9–C8–C16 119°, C8–C9–C10 121°, C9–C10–C11 118°, C10–C11–N12 119°, C10–C11–C15 122°, N12–C11–C15 119°, C11–N12–O13 118°, C11–N12–O14 118°, O13–N12–O14 125°, C11–C15–C16 118°, C8–C16–C15 121°, C7–C17–C18 124°, C4–C18–C17 124°

C7 [C@H]: H27, C8, C17 anticlockwise seen from C6

## CS/C(C)=C\CN

18
CS/C(C)=C\CN
C -1.336 0.396 2.405
S -1.277 -0.619 0.915
C 0.378 -0.354 0.356
C 1.454 -0.251 1.396
C 0.659 -0.354 -0.955
C -0.315 -0.443 -2.082
N 0.002 0.589 -3.073
H -1.105 1.434 2.183
H -0.672 0.017 3.177
H -2.361 0.330 2.763
H 2.430 -0.205 0.916
H 1.431 -1.112 2.065
H 1.336 0.643 2.007
H 1.700 -0.276 -1.249
H -1.336 -0.388 -1.695
H -0.208 -1.412 -2.576
H -0.173 1.503 -2.677
H -0.605 0.500 -3.877

Bonds of each atom but hydrogen, with their lengths:
C1: S2 1.804, H8 1.086, H9 1.087, H10 1.088
S2: C1 1.804, C3 1.767
C3: S2 1.767, C4 1.500, C5 1.341
C4: C3 1.500, H11 1.089, H12 1.091, H13 1.089
C5: C3 1.341, C6 1.492, H14 1.085
C6: C5 1.492, N7 1.465, H15 1.093, H16 1.093
N7: C6 1.465, H17 1.011, H18 1.011

Angles: C1–S2–C3 102°, S2–C3–C4 118°, S2–C3–C5 120°, C4–C3–C5 122°, C3–C5–C6 127°, C5–C6–N7 109°

C3=C5 Z: S2 and C6 on the same side

## O=C(O)Cc1cccc(/C=C\CO)c1

26
O=C(O)Cc1cccc(/C=C\CO)c1
O -2.578 0.162 -0.815
C -2.803 -0.789 -0.119
O -4.056 -1.162 0.222
C -1.783 -1.711 0.507
C -0.392 -1.479 -0.003
C 0.229 -2.412 -0.827
C 1.518 -2.177 -1.302
C 2.174 -1.002 -0.971
C 1.555 -0.040 -0.164
C 2.270 1.208 0.130
C 1.738 2.424 0.331
C 0.280 2.773 0.293
O -0.367 2.607 1.560
C 0.279 -0.308 0.335
H -4.648 -0.520 -0.189
H -1.841 -1.543 1.585
H -2.110 -2.735 0.337
H -0.285 -3.326 -1.090
H 2.004 -2.910 -1.929
H 3.172 -0.816 -1.346
H 3.352 1.128 0.142
H 2.425 3.239 0.530
H 0.161 3.804 -0.048
H -0.260 2.125 -0.395
H 0.157 3.062 2.221
H -0.191 0.399 1.006

Bonds of each atom but hydrogen, with their lengths:
O1: C2 1.200
C2: O1 1.200, O3 1.351, C4 1.511
O3: C2 1.351, H15 0.965
C4: C2 1.511, C5 1.500, H16 1.093, H17 1.088
C5: C4 1.500, C6 1.391, C14 1.391
C6: C5 1.391, C7 1.394, H18 1.081
C7: C6 1.394, C8 1.386, H19 1.080
C8: C7 1.386, C9 1.400, H20 1.082
C9: C8 1.400, C10 1.468, C14 1.396
C10: C9 1.468, C11 1.342, H21 1.085
C11: C10 1.342, C12 1.500, H22 1.084
C12: C11 1.500, O13 1.432, H23 1.092, H24 1.089
O13: C12 1.432, H25 0.958
C14: C5 1.391, C9 1.396, H26 1.082

Angles: O1–C2–O3 123°, O1–C2–C4 127°, O3–C2–C4 111°, C2–C4–C5 113°, C4–C5–C6 121°, C4–C5–C14 120°, C6–C5–C14 120°, C5–C6–C7 120°, C6–C7–C8 120°, C7–C8–C9 121°, C8–C9–C10 119°, C8–C9–C14 119°, C10–C9–C14 122°, C9–C10–C11 127°, C10–C11–C12 126°, C11–C12–O13 113°, C5–C14–C9 121°

C10=C11 Z: C9 and C12 on the same side